## Weakest bonds of unstable molecules, calculated (isolated molecules, 298.15 K, from a machine-learned potential, ±2 kJ/mol)

molecule: weakest bond, bond dissociation enthalpy (kJ/mol)
COOC(=O)CC1CC1: O-O, 152.8
CC(C)CC(C)C(=O)OO: O-O, 195.0
OOCC=CC1CO1: O-O, 184.5